# Computed proton affinities (isolated molecules, 298.15 K, ±1.9 kJ/mol)

## C#CCC(N)CC(C)(C)C

| ion formed | atom | proton affinity (kJ/mol) |
| --- | --- | --- |
| C#CCC([NH3+])CC(C)(C)C | N | 943.7 |

## C#CCC(N)CC(F)(F)F

| ion formed | atom | proton affinity (kJ/mol) |
| --- | --- | --- |
| C#CCC([NH3+])CC(F)(F)F | N | 903.4 |

## C#CCC(N)CC=C

| ion formed | atom | proton affinity (kJ/mol) |
| --- | --- | --- |
| C#CCC([NH3+])CC=C | N | 937.7 |

## C#CCC(N)CC=O

| ion formed | atom | proton affinity (kJ/mol) |
| --- | --- | --- |
| C#CCC([NH3+])CC=O | N | 937.5 |

## C#CCC(N)CCC

| ion formed | atom | proton affinity (kJ/mol) |
| --- | --- | --- |
| C#CCC([NH3+])CCC | N | 934.0 |

## C#CCC(N)CF

| ion formed | atom | proton affinity (kJ/mol) |
| --- | --- | --- |
| C#CCC([NH3+])CF | N | 909.8 |